# Calculated isomers (gas phase, 298.15 K)

## C7H9NO2S (±0.009 eV)

isomer,relative enthalpy (eV)
O=C1NC(=O)[C@H](C2CC2)[C@H]1S,0.000
O=C1NC(=O)[C@H](C2CC2)[C@@H]1S,0.037

## C10H15ClO2 (±0.01 eV)

isomer,relative enthalpy (eV)
C=C[C@H](CCl)C[C@@H](C=C)OC(C)=O,0.000
C=C[C@H](CCl)C[C@H](C=C)OC(C)=O,0.002

## C8H12O3 (±0.009 eV)

isomer,relative enthalpy (eV)
CC(=O)[C@H]1CCC[C@@H]1C(=O)O,0.000
CC(=O)[C@H]1CCC[C@H]1C(=O)O,0.052

## C11H12F3NO2S (±0.03 eV)

isomer,relative enthalpy (eV)
CN[C@H]1Cc2cc(OC(F)(F)F)cc(OC)c2S1,0.000
C/N=C(\Cc1ccc(C(F)(F)F)cc1)S(C)(=O)=O,0.294
C[S@](=O)CC(=N)OCc1ccc(C(F)(F)F)cc1,0.440
C[S@](=O)COC(=N)Cc1ccc(C(F)(F)F)cc1,0.496
O=S(=O)(NCC(F)(F)F)c1cccc(C2CC2)c1,0.559
O=S(=O)(NCC1CC1)c1cccc(C(F)(F)F)c1,0.618